Reaction enthalpies from bond strengths, computed (isolated molecules, 298.15 K, bond dissociation enthalpies in kJ/mol, machine-learned potential, ±2 kJ/mol)

Cc1nnc(P(C)C)[nH]1 + hydrogen chloride (Cl) -> CP(C)c1nnc(Cl)[nH]1 + methane (C)
Broken: C-C in Cc1nnc(P(C)C)[nH]1 469.4, Cl-H in hydrogen chloride (Cl) 431.1
Formed: C-Cl in CP(C)c1nnc(Cl)[nH]1 415.3, C-H in methane (C) 438.0
ΔH = 900.5 - 853.3 = 47.2 kJ/mol

Cc1nnc[nH]1 + chlorine (ClCl) -> ClCc1nnc[nH]1 + hydrogen chloride (Cl)
Broken: C-H in Cc1nnc[nH]1 385.8, Cl-Cl in chlorine (ClCl) 242.0
Formed: C-Cl in ClCc1nnc[nH]1 303.7, H-Cl in hydrogen chloride (Cl) 431.1
ΔH = 627.8 - 734.8 = -107.0 kJ/mol

Cc1nncc(N(O)CO)c1Br + chloromethane (CCl) -> bromomethane (CBr) + Cc1nncc(N(O)CO)c1Cl
Broken: Br-C in Cc1nncc(N(O)CO)c1Br 327.0, C-Cl in chloromethane (CCl) 349.7
Formed: Br-C in bromomethane (CBr) 293.5, C-Cl in Cc1nncc(N(O)CO)c1Cl 386.5
ΔH = 676.7 - 680.0 = -3.3 kJ/mol

Cc1nnccc1CN + chloromethane (CCl) -> methane (C) + Cc1nnccc1C(N)Cl
Broken: H-C in Cc1nnccc1CN 325.0, C-Cl in chloromethane (CCl) 349.7
Formed: H-C in methane (C) 438.0, C-Cl in Cc1nnccc1C(N)Cl 273.2
ΔH = 674.7 - 711.2 = -36.5 kJ/mol

Cc1nnccc1CP(C)C + chloromethane (CCl) -> methane (C) + Cc1nnc(Cl)cc1CP(C)C
Broken: H-C in Cc1nnccc1CP(C)C 454.8, C-Cl in chloromethane (CCl) 349.7
Formed: H-C in methane (C) 438.0, C-Cl in Cc1nnc(Cl)cc1CP(C)C 390.1
ΔH = 804.5 - 828.1 = -23.6 kJ/mol

Cc1nncn1C(C)(C)C + hydrogen bromide (Br) -> bromomethane (CBr) + CC(C)(C)n1cnnc1
Broken: C-C in Cc1nncn1C(C)(C)C 455.4, Br-H in hydrogen bromide (Br) 364.7
Formed: C-Br in bromomethane (CBr) 293.5, C-H in CC(C)(C)n1cnnc1 491.3
ΔH = 820.1 - 784.8 = 35.3 kJ/mol